## Bonds broken and formed, computed (gas phase, 298.15 K, bond dissociation enthalpies in kJ/mol, machine-learned potential, ±2 kJ/mol)

C=CCNC(=O)CSC + OO -> CSCC(=O)NO + C=CCO: ΔH -73 kJ/mol
  broken: N-C in C=CCNC(=O)CSC 345, O-O in OO 210
  formed: N-O in CSCC(=O)NO 297, C-O in C=CCO 331